## Effects of one substituent (computed, gas phase, 298.15 K, ±0.02 eV)

### Bond dissociation enthalpy

substituent     molecule                       product                              bond dissociation enthalpy (eV)
2-thienyl       COC(=O)C(c1ccccc1)c1cccs1      COC(=O)[CH]c1cccs1 + [c]1ccccc1      3.519
4-fluorophenyl  COC(=O)C(c1ccccc1)c1ccc(F)cc1  COC(=O)[CH]c1ccc(F)cc1 + [c]1ccccc1  3.668
acetamido       COC(=O)C(NC(C)=O)c1ccccc1      COC(=O)[CH]NC(C)=O + [c]1ccccc1      3.736
carboxy         COC(=O)C(C(=O)O)c1ccccc1       COC(=O)[CH]C(=O)O + [c]1ccccc1       4.042
acetoxy         COC(=O)C(OC(C)=O)c1ccccc1      COC(=O)[CH]OC(C)=O + [c]1ccccc1      4.169
H               COC(=O)Cc1ccccc1               [CH2]C(=O)OC + [c]1ccccc1            4.257

substituent      molecule                         product                                  bond dissociation enthalpy (eV)
tert-butyl       CC(C)(C)c1ccc2cccc(C=O)c2c1      CC(C)(C)c1c[c]c2cccc(C=O)c2c1 + [H]      4.890
dimethylamino    CN(C)c1ccc2cccc(C=O)c2c1         CN(C)c1c[c]c2cccc(C=O)c2c1 + [H]         4.890
isopropyl        CC(C)c1ccc2cccc(C=O)c2c1         CC(C)c1c[c]c2cccc(C=O)c2c1 + [H]         4.892
aminomethyl      NCc1ccc2cccc(C=O)c2c1            NCc1c[c]c2cccc(C=O)c2c1 + [H]            4.893
ethyl            CCc1ccc2cccc(C=O)c2c1            CCc1c[c]c2cccc(C=O)c2c1 + [H]            4.896
methyl           Cc1ccc2cccc(C=O)c2c1             Cc1c[c]c2cccc(C=O)c2c1 + [H]             4.897
cyclopropyl      O=Cc1cccc2ccc(C3CC3)cc12         O=Cc1cccc2[c]cc(C3CC3)cc12 + [H]         4.899
hydroxymethyl    O=Cc1cccc2ccc(CO)cc12            O=Cc1cccc2[c]cc(CO)cc12 + [H]            4.899
vinyl            C=Cc1ccc2cccc(C=O)c2c1           C=Cc1c[c]c2cccc(C=O)c2c1 + [H]           4.899
acetyl           CC(=O)c1ccc2cccc(C=O)c2c1        CC(=O)c1c[c]c2cccc(C=O)c2c1 + [H]        4.900
phenyl           O=Cc1cccc2ccc(-c3ccccc3)cc12     O=Cc1cccc2[c]cc(-c3ccccc3)cc12 + [H]     4.901
amino            Nc1ccc2cccc(C=O)c2c1             Nc1c[c]c2cccc(C=O)c2c1 + [H]             4.902
H                O=Cc1cccc2ccccc12                O=Cc1cccc2[c]cccc12 + [H]                4.904
methylthio       CSc1ccc2cccc(C=O)c2c1            CSc1c[c]c2cccc(C=O)c2c1 + [H]            4.904
acetamido        CC(=O)Nc1ccc2cccc(C=O)c2c1       CC(=O)Nc1c[c]c2cccc(C=O)c2c1 + [H]       4.905
formyl           O=Cc1ccc2cccc(C=O)c2c1           O=Cc1c[c]c2cccc(C=O)c2c1 + [H]           4.906
methoxy          COc1ccc2cccc(C=O)c2c1            COc1c[c]c2cccc(C=O)c2c1 + [H]            4.908
carbamoyl        NC(=O)c1ccc2cccc(C=O)c2c1        NC(=O)c1c[c]c2cccc(C=O)c2c1 + [H]        4.908
mercapto         O=Cc1cccc2ccc(S)cc12             O=Cc1cccc2[c]cc(S)cc12 + [H]             4.909
bromo            O=Cc1cccc2ccc(Br)cc12            O=Cc1cccc2[c]cc(Br)cc12 + [H]            4.910
ethynyl          C#Cc1ccc2cccc(C=O)c2c1           C#Cc1c[c]c2cccc(C=O)c2c1 + [H]           4.912
hydroxy          O=Cc1cccc2ccc(O)cc12             O=Cc1cccc2[c]cc(O)cc12 + [H]             4.912
methoxycarbonyl  COC(=O)c1ccc2cccc(C=O)c2c1       COC(=O)c1c[c]c2cccc(C=O)c2c1 + [H]       4.913
chloro           O=Cc1cccc2ccc(Cl)cc12            O=Cc1cccc2[c]cc(Cl)cc12 + [H]            4.915
acetoxy          CC(=O)Oc1ccc2cccc(C=O)c2c1       CC(=O)Oc1c[c]c2cccc(C=O)c2c1 + [H]       4.917
carboxy          O=Cc1cccc2ccc(C(=O)O)cc12        O=Cc1cccc2[c]cc(C(=O)O)cc12 + [H]        4.917
methylsulfonyl   CS(=O)(=O)c1ccc2cccc(C=O)c2c1    CS(=O)(=O)c1c[c]c2cccc(C=O)c2c1 + [H]    4.918
fluoro           O=Cc1cccc2ccc(F)cc12             O=Cc1cccc2[c]cc(F)cc12 + [H]             4.923
trifluoromethyl  O=Cc1cccc2ccc(C(F)(F)F)cc12      O=Cc1cccc2[c]cc(C(F)(F)F)cc12 + [H]      4.928
cyano            N#Cc1ccc2cccc(C=O)c2c1           N#Cc1c[c]c2cccc(C=O)c2c1 + [H]           4.930
nitro            O=Cc1cccc2ccc([N+](=O)[O-])cc12  O=Cc1cccc2[c]cc([N+](=O)[O-])cc12 + [H]  4.934

### Diels-Alder reaction with 1,3-butadiene with C=CC=C

substituent      molecule                             product                                    reaction enthalpy (eV)
2-thienyl        C=CC(OC(C)=O)c1cccs1                 CC(=O)OC(c1cccs1)C1CC=CCC1                 -1.844
cyano            C=CC(C#N)OC(C)=O                     CC(=O)OC(C#N)C1CC=CCC1                     -1.840
2-furyl          C=CC(OC(C)=O)c1ccco1                 CC(=O)OC(c1ccco1)C1CC=CCC1                 -1.836
hydroxy          C=CC(O)OC(C)=O                       CC(=O)OC(O)C1CC=CCC1                       -1.828
carbamoyl        C=CC(OC(C)=O)C(N)=O                  CC(=O)OC(C(N)=O)C1CC=CCC1                  -1.825
4-pyridyl        C=CC(OC(C)=O)c1ccncc1                CC(=O)OC(c1ccncc1)C1CC=CCC1                -1.820
propynyl         C=CC(C#CC)OC(C)=O                    CC#CC(OC(C)=O)C1CC=CCC1                    -1.820
chloro           C=CC(Cl)OC(C)=O                      CC(=O)OC(Cl)C1CC=CCC1                      -1.818
carboxy          C=CC(OC(C)=O)C(=O)O                  CC(=O)OC(C(=O)O)C1CC=CCC1                  -1.815
4-cyanophenyl    C=CC(OC(C)=O)c1ccc(C#N)cc1           CC(=O)OC(c1ccc(C#N)cc1)C1CC=CCC1           -1.813
4-nitrophenyl    C=CC(OC(C)=O)c1ccc([N+](=O)[O-])cc1  CC(=O)OC(c1ccc([N+](=O)[O-])cc1)C1CC=CCC1  -1.811
bromo            C=CC(Br)OC(C)=O                      CC(=O)OC(Br)C1CC=CCC1                      -1.811
phenyl           C=CC(OC(C)=O)c1ccccc1                CC(=O)OC(c1ccccc1)C1CC=CCC1                -1.808
4-chlorophenyl   C=CC(OC(C)=O)c1ccc(Cl)cc1            CC(=O)OC(c1ccc(Cl)cc1)C1CC=CCC1            -1.804
cyanomethyl      C=CC(CC#N)OC(C)=O                    CC(=O)OC(CC#N)C1CC=CCC1                    -1.801
4-methoxyphenyl  C=CC(OC(C)=O)c1ccc(OC)cc1            COc1ccc(C(OC(C)=O)C2CC=CCC2)cc1            -1.801
propargyl        C#CCC(C=C)OC(C)=O                    C#CCC(OC(C)=O)C1CC=CCC1                    -1.794
formyl           C=CC(C=O)OC(C)=O                     CC(=O)OC(C=O)C1CC=CCC1                     -1.788
mercapto         C=CC(S)OC(C)=O                       CC(=O)OC(S)C1CC=CCC1                       -1.786
methylthio       C=CC(OC(C)=O)SC                      CSC(OC(C)=O)C1CC=CCC1                      -1.782
vinyl            C=CC(C=C)OC(C)=O                     C=CC(OC(C)=O)C1CC=CCC1                     -1.781
H                C=CCOC(C)=O                          CC(=O)OCC1CC=CCC1                          -1.779
benzyl           C=CC(Cc1ccccc1)OC(C)=O               CC(=O)OC(Cc1ccccc1)C1CC=CCC1               -1.778
acetamido        C=CC(NC(C)=O)OC(C)=O                 CC(=O)NC(OC(C)=O)C1CC=CCC1                 -1.771
hydroxymethyl    C=CC(CO)OC(C)=O                      CC(=O)OC(CO)C1CC=CCC1                      -1.767
acetyl           C=CC(OC(C)=O)C(C)=O                  CC(=O)OC(C(C)=O)C1CC=CCC1                  -1.766
methyl           C=CC(C)OC(C)=O                       CC(=O)OC(C)C1CC=CCC1                       -1.766
dihydroxyboryl   C=CC(OC(C)=O)B(O)O                   CC(=O)OC(B(O)O)C1CC=CCC1                   -1.763
isopropyl        C=CC(OC(C)=O)C(C)C                   CC(=O)OC(C(C)C)C1CC=CCC1                   -1.755
cyclobutyl       C=CC(OC(C)=O)C1CCC1                  CC(=O)OC(C1CC=CCC1)C1CCC1                  -1.755
2-hydroxyethyl   C=CC(CCO)OC(C)=O                     CC(=O)OC(CCO)C1CC=CCC1                     -1.754
methylsulfonyl   C=CC(OC(C)=O)S(C)(=O)=O              CC(=O)OC(C1CC=CCC1)S(C)(=O)=O              -1.753
carboxymethyl    C=CC(CC(=O)O)OC(C)=O                 CC(=O)OC(CC(=O)O)C1CC=CCC1                 -1.752
aminomethyl      C=CC(CN)OC(C)=O                      CC(=O)OC(CN)C1CC=CCC1                      -1.748
2-oxopropyl      C=CC(CC(C)=O)OC(C)=O                 CC(=O)CC(OC(C)=O)C1CC=CCC1                 -1.747
ethyl            C=CC(CC)OC(C)=O                      CCC(OC(C)=O)C1CC=CCC1                      -1.745
silyl            C=CC([SiH3])OC(C)=O                  CC(=O)OC([SiH3])C1CC=CCC1                  -1.720
amino            C=CC(N)OC(C)=O                       CC(=O)OC(N)C1CC=CCC1                       -1.711
trimethylsilyl   C=CC(OC(C)=O)[Si](C)(C)C             CC(=O)OC(C1CC=CCC1)[Si](C)(C)C             -1.690
tert-butyl       C=CC(OC(C)=O)C(C)(C)C                CC(=O)OC(C1CC=CCC1)C(C)(C)C                -1.625